**Computed enthalpies of isomers (gas phase, 298.15 K)**

C5H7ClO2S (±0.8 kJ/mol)

isomer: enthalpy above the lowest of these (kJ/mol)
CS/C=C/C(=O)OCCl: 0
CS/C=C\C(=O)OCCl: 7

C5H10N2O2 (±1.7 kJ/mol)

CC(=O)NCC(=O)CN: 39
NC(=O)C[C@H](N)[C@@H]1CO1: 128
CC(=O)C[C@H](N)C(N)=O: 0

C13H11N3O3S2 (±1.3 kJ/mol)

O=C(O)c1n[nH]cc1/C=C(/C=N\O)Sc1cccc(S)c1: 13
O=C(O)c1n[nH]cc1/C=C(\C=N\O)Sc1cccc(S)c1: 10
O=C(O)c1n[nH]cc1/C=C(/C=N/O)Sc1cccc(S)c1: 0
O=C(O)c1n[nH]cc1/C=C(\C=N/O)Sc1cccc(S)c1: 14

C10H9N5O2 (±1.1 kJ/mol)

O=C(Nc1ccccc1)c1nncn1/C=N/O: 0
O=C(Nc1ccccc1)c1nncn1/C=N\O: 1

C14H13FN2O (±3 kJ/mol)

N=C(Cc1ccc(F)cc1)OCc1ccncc1: 34
N=C(Cc1ccncc1)OCc1ccc(F)cc1: 35
O=CN(Cc1ccncc1)Cc1ccc(F)cc1: 0

C7H13N (±0.8 kJ/mol)

CCC/N=C/C1CC1: 0
CCC/N=C\C1CC1: 13